**Calculated reaction enthalpies from bond strengths (isolated molecules, 298.15 K, bond dissociation enthalpies in kJ/mol, machine-learned potential, ±2 kJ/mol)**

C#CCC(=O)C=CCS + O -> O=C(O)C=CCS + C#CC; broken C-C in C#CCC(=O)C=CCS 297.1, O-H in O 496.4; formed C-O in O=C(O)C=CCS 454.7, C-H in C#CC 382.9; ΔH 793.5 - 837.6 = -44.1 kJ/mol

C#CCC=CC(=O)CF + CCl -> C#CCC=CC + O=C(Cl)CF; broken C-C in C#CCC=CC(=O)CF 412.6, C-Cl in CCl 349.7; formed C-C in C#CCC=CC 428.7, C-Cl in O=C(Cl)CF 349.8; ΔH 762.3 - 778.5 = -16.2 kJ/mol

C#CCC=CC(=O)CS + [H][H] -> O=CCS + C#CCC=C; broken C-C in C#CCC=CC(=O)CS 409.6, H-H in [H][H] 435.4; formed C-H in O=CCS 375.2, C-H in C#CCC=C 468.9; ΔH 845.0 - 844.1 = 0.9 kJ/mol

C=CCC=CC(=O)CF + S -> FCS + C=CCC=CC=O; broken C-C in C=CCC=CC(=O)CF 344.7, S-H in S 380.5; formed C-S in FCS 317.3, C-H in C=CCC=CC=O 377.8; ΔH 725.2 - 695.1 = 30.1 kJ/mol

CC=CC(=O)CC(N)=O + Cl -> CC=CCl + NC(=O)CC=O; broken C-C in CC=CC(=O)CC(N)=O 413.2, Cl-H in Cl 431.1; formed C-Cl in CC=CCl 400.5, C-H in NC(=O)CC=O 377.2; ΔH 844.3 - 777.7 = 66.6 kJ/mol